Reaction thermochemistry, calculated (gas phase, 298.15 K, ±0.6 kcal/mol)

reaction	type	heat of reaction (kcal/mol)	ΔG (kcal/mol)
C=CCOC(=O)COO + Br (hydrogen bromide) -> O=C(COO)OCCCBr	addition of hydrogen bromide to the C=C bond	-18.3	-7.0
C=CCOC(=O)COO + O (water) -> C=CCO (allyl alcohol) + O=C(O)COO	hydrolysis of the C(=O)-O bond	4.1	2.8